Computed tautomeric equilibria (isolated molecules, 298.15 K, ±0.3 to 0.7 kcal/mol):

| tautomer A | tautomer B | ΔH (A to B) (kcal/mol) | ΔG (A to B) (kcal/mol) | B at equilibrium (%) |
| --- | --- | --- | --- | --- |
| O=c1cc(O)nc(O)n1-c1ccncc1 | O=C1CC(=O)N(c2ccncc2)C(=O)N1 | -14.6 | -15.5 | >99 |
| O=C1CC(O)=NC(=O)N1c1ccncc1 | O=C1CC(=O)N(c2ccncc2)C(=O)N1 | -13.2 | -13.4 | >99 |
| O=C1CC(=O)N(c2ccncc2)C(O)=N1 | O=C1CC(=O)N(c2ccncc2)C(=O)N1 | -17.9 | -18.3 | >99 |
| O=c1cc(O)[nH]c(=O)n1-c1ccncc1 | O=C1CC(=O)N(c2ccncc2)C(=O)N1 | -8.8 | -9.4 | >99 |
| O=c1cc(O)[nH]c(=O)[nH]1 | O=C1CC(=O)NC(=O)N1 | -9.4 | -9.6 | >99 |
| O=C1N=C(O)CC(O)=N1 | O=C1CC(=O)NC(=O)N1 | -29.3 | -29.7 | >99 |
| O=c1cc(O)nc(O)[nH]1 | O=C1CC(=O)NC(=O)N1 | -15.4 | -16.0 | >99 |
| O=C1CC(O)=NC(=O)N1 | O=C1CC(=O)NC(=O)N1 | -13.5 | -13.3 | >99 |
| C#CC1=C(O)C1 | C#CC1CC1=O | -17.7 | -17.4 | >99 |
| C#CC1C=C1O | C#CC1CC1=O | -20.3 | -20.0 | >99 |
| C#CCC1C=C1O | C#CCC1CC1=O | -21.1 | -21.0 | >99 |
| C#CCC1=C(O)C1 | C#CCC1CC1=O | -21.8 | -21.3 | >99 |
| C=C(C)C1C=C1O | C=C(C)C1CC1=O | -22.1 | -21.9 | >99 |
| CC(C)=C1C=C1O | C=C(C)C1CC1=O | -23.5 | -23.0 | >99 |
| CC(C)c1cc1=O | C=C(C)C1CC1=O | -0.7 | -0.3 | 63 |
| CC(C)=C1CC1=O | C=C(C)C1CC1=O | -4.0 | -3.4 | >99 |
| C=CCC1C=C1O | C=CCC1CC1=O | -22.1 | -21.5 | >99 |
| C=CCC1=C(O)C1 | C=CCC1CC1=O | -21.4 | -20.4 | >99 |
| CC#CC1C=C1O | CC#CC1CC1=O | -20.8 | -20.6 | >99 |
| CC#CC1=C(O)C1 | CC#CC1CC1=O | -17.7 | -17.4 | >99 |
| CC(O)=CC1C=C1O | CC(=O)CC1CC1=O | -31.7 | -32.1 | >99 |
| CC(O)=CC1CC1=O | CC(=O)CC1CC1=O | -6.5 | -7.9 | >99 |
| CC(=O)CC1=C(O)C1 | CC(=O)CC1CC1=O | -17.8 | -17.9 | >99 |
| C=C(O)CC1CC1=O | CC(=O)CC1CC1=O | -11.2 | -12.1 | >99 |
| C=C(O)NC1C=C1O | CC(=O)NC1CC1=O | -40.1 | -41.5 | >99 |
| C=C(O)NC1=C(O)C1 | CC(=O)NC1CC1=O | -43.5 | -44.0 | >99 |
| CC(O)=NC1C=C1O | CC(=O)NC1CC1=O | -30.0 | -30.8 | >99 |
| CC(=O)NC1C=C1O | CC(=O)NC1CC1=O | -11.0 | -12.1 | >99 |
| CC(C)C1=C(O)C1 | CC(C)C1CC1=O | -21.7 | -21.2 | >99 |
| CC(C)C1C=C1O | CC(C)C1CC1=O | -22.5 | -22.3 | >99 |
| COC(O)=C1CC1=O | COC(=O)C1CC1=O | -26.5 | -26.4 | >99 |
| COC(O)=C1C=C1O | COC(=O)C1CC1=O | -59.0 | -58.2 | >99 |
| COC(=O)C1=C(O)C1 | COC(=O)C1CC1=O | -21.6 | -21.2 | >99 |
| COC(=O)C1C=C1O | COC(=O)C1CC1=O | -21.0 | -20.6 | >99 |
| COc1ccc(C2=C(O)C2)cc1 | COc1ccc(C2CC2=O)cc1 | -17.3 | -16.8 | >99 |
| COc1ccc(C2C=C2O)cc1 | COc1ccc(C2CC2=O)cc1 | -20.8 | -20.8 | >99 |